Computed positions (bohr), displacements from the relaxed shape (bohr), forces (hartree/bohr, ±0.00018) and work on the way back, half of force times distance (hartree), a distorted molecule. Atoms in the order of the SMILES, hydrogens last

## Nc1ccc([C@@H]2C=CCC[C@H]2Br)cc1

28
positions, displacements, forces, work
N -2.151 3.726 7.496 0.008 -0.002 -0.007 -0.0220 0.0119 0.0331 0.0002
C -1.231 2.562 5.427 -0.078 0.014 0.059 0.0404 -0.0335 -0.0421 0.0031
C 0.642 0.613 5.636 0.038 0.019 0.020 -0.0146 0.0040 -0.0075 0.0003
C 1.689 -0.494 3.472 -0.004 -0.009 -0.021 -0.0010 0.0029 0.0049 0.0001
C 1.098 0.271 1.001 0.019 -0.062 -0.059 -0.0259 0.0321 0.0365 0.0023
C 2.246 -0.977 -1.181 -0.016 -0.013 0.028 0.0014 0.0047 -0.0372 0.0006
C 2.394 0.759 -3.543 -0.033 0.031 -0.062 0.0083 -0.0285 0.0476 0.0021
C 1.023 0.316 -5.554 -0.003 -0.126 0.003 0.0176 0.0599 -0.0346 0.0039
C -0.851 -1.591 -5.875 0.051 0.017 0.002 -0.0539 -0.0356 -0.0033 0.0017
C -1.657 -2.873 -3.349 -0.111 0.002 0.025 0.0769 -0.0002 -0.0276 0.0046
C 0.763 -3.384 -1.778 -0.031 0.007 0.026 -0.0015 0.0024 -0.0219 0.0003
Br 2.970 -5.795 -3.621 -0.032 -0.007 -0.022 -0.0027 0.0024 0.0015 0.0000
C -0.678 2.274 0.836 -0.006 -0.012 0.005 0.0066 -0.0130 -0.0106 0.0000
C -1.814 3.343 2.946 -0.039 -0.040 -0.001 0.0072 -0.0046 0.0123 0.0001
H -3.825 4.601 7.253 0.009 0.021 0.041 0.0015 0.0021 -0.0020 0.0000
H -2.251 2.627 9.056 -0.049 -0.004 0.000 0.0037 0.0020 -0.0022 0.0001
H 1.202 -0.128 7.481 0.068 -0.070 -0.002 -0.0024 0.0056 -0.0049 0.0003
H 3.055 -2.006 3.735 -0.005 -0.015 0.006 -0.0007 0.0013 -0.0001 0.0000
H 4.148 -1.486 -0.651 -0.028 0.025 0.014 0.0079 -0.0045 -0.0004 0.0002
H 3.753 2.244 -3.383 -0.020 -0.023 -0.013 0.0040 0.0087 -0.0045 0.0001
H 1.307 1.701 -7.126 0.006 -0.027 0.001 -0.0038 -0.0160 0.0098 -0.0002
H -2.657 -0.847 -6.749 -0.040 -0.017 -0.028 0.0221 -0.0043 0.0051 0.0005
H -0.113 -3.035 -7.177 0.069 -0.024 0.036 -0.0050 0.0015 0.0022 0.0002
H -2.687 -1.617 -2.283 0.051 0.000 -0.035 -0.0335 0.0257 0.0242 0.0013
H -2.515 -4.603 -3.764 0.080 0.015 -0.084 -0.0211 -0.0227 -0.0005 0.0010
H 0.358 -4.388 -0.093 0.025 -0.006 -0.025 -0.0045 -0.0087 0.0157 0.0002
H -1.207 2.980 -1.036 -0.038 0.004 -0.007 0.0026 -0.0019 0.0077 0.0001
H -3.094 4.887 2.692 0.021 -0.024 -0.029 -0.0074 0.0062 -0.0015 0.0001

Sum of the work: 0.0228 hartree. Energy above the relaxed shape: 0.0226 hartree